# Vibrations of NS(=O)(=O)[C@@H]1CCC[C@H](B(O)O)S1, C5H12BNO4S2 (computed, isolated molecules, harmonic)

Harmonic vibrations (cm^-1): 31, 72, 94, 146, 163, 192, 222, 243, 261, 291, 318, 364, 384, 398, 424, 436, 467, 483, 501, 566, 595, 618, 638, 690, 710, 729, 766, 806, 842, 888, 926, 963, 967, 1024, 1048, 1062, 1093, 1108, 1123, 1144, 1161, 1177, 1228, 1248, 1272, 1302, 1320, 1373, 1380, 1391, 1402, 1407, 1428, 1481, 1490, 1502, 1586, 3014, 3035, 3039, 3056, 3061, 3087, 3089, 3110, 3519, 3642, 3739, 3849
Zero-point energy: 123.2 kcal/mol
Entropy at 298.15 K (vibrations below 60 cm^-1 counted as 60): 472.5 J/(mol K)
Rotational constants (GHz): 0.902, 0.580, 0.508